Tautomeric equilibria (computed, gas phase, 298.15 K, ±0.3 to 1 kcal/mol):

tautomer A: tautomer B, ΔH (A to B) (kcal/mol), ΔG (A to B) (kcal/mol)
Cc1ncnn1COC(C(N)=O)N(C)C: C=C1N=CNN1COC(C(=N)O)N(C)C, 49.7, 50.7
Cc1ncnn1COC(C(N)=O)N(C)C: Cc1ncnn1COC(=C(N)O)N(C)C, 24.2, 24.2
Cc1ncnn1COC(C(N)=O)N(C)C: C=C1N=CNN1COC(C(N)=O)N(C)C, 36.4, 37.1
Cc1ncnn1COC(C(N)=O)N(C)C: Cc1ncnn1COC(C(=N)O)N(C)C, 14.4, 14.7
O=C(C=CCC1CC1)CS: OC(C=S)CC=CC1CC1, 13.8, 14.6
O=C(C=CCC1CC1)CS: O=C(CS)CC=CC1CC1, 0.8, 0.6
O=C(C=CCC1CC1)CS: OC(=CC=CC1CC1)CS, 5.4, 6.0
O=C(C=CCC1CC1)CS: OC(=CS)CC=CC1CC1, 8.0, 8.6
O=CC1CCNCC1: OC=C1CCNCC1, 7.8, 7.9
O=CCNc1cccc([N+](=O)[O-])c1: O=[N+]([O-])c1cccc(NC=CO)c1, 6.3, 5.4
O=CCNc1cccc([N+](=O)[O-])c1: O=[N+]([O-])c1cccc(N=CCO)c1, 5.5, 5.5
CC(=O)c1cccc(C(=O)CC(C)(C)C)c1: CC(=O)c1cccc(C(O)=CC(C)(C)C)c1, 12.4, 12.0
CC(=O)c1cccc(C(=O)CC(C)(C)C)c1: C=C(O)c1cccc(C(=O)CC(C)(C)C)c1, 12.3, 12.6
CC(=O)c1cccc(C(=O)CC(C)(C)C)c1: C=C(O)c1cccc(C(O)=CC(C)(C)C)c1, 24.3, 24.5
COC1CC(Cc2ccccc2)CCC1=O: COC1CC(Cc2ccccc2)CC=C1O, 8.1, 8.4
COC1CC(Cc2ccccc2)CCC1=O: COC1=C(O)CCC(Cc2ccccc2)C1, 6.6, 6.7
CNc1cc(OC(F)(F)F)nc2c1C(CN)C(C(C)C)(N(C)C)S2: CN=c1cc(OC(F)(F)F)[nH]c2c1C(CN)C(C(C)C)(N(C)C)S2, 25.8, 25.1
NC(=O)COCCl: NC(O)=COCCl, 24.4, 24.6
NC(=O)COCCl: N=C(O)COCCl, 12.1, 12.6